**Tautomers (computed, gas phase, 298.15 K, ±0.02 eV)**

tautomer A: tautomer B | ΔH (A to B) (eV) | ΔG (A to B) (eV)
C=CC(CC#N)OC(=C)O: C=CC(CC#N)OC(C)=O | -1.174 | -1.193
CCCN=C(O)OC=C(O)OC: CCCNC(=O)OCC(=O)OC | -2.111 | -2.078
CCCNC(=O)OC=C(O)OC: CCCNC(=O)OCC(=O)OC | -1.237 | -1.209
CCCN=C(O)OCC(=O)OC: CCCNC(=O)OCC(=O)OC | -0.836 | -0.841
C=C(O)c1cc(F)[nH]n1: CC(=O)c1cc(F)n[nH]1 | -0.618 | -0.646
CC(O)=C1C=C(F)N=N1: CC(=O)c1cc(F)n[nH]1 | -0.980 | -0.999
C=C(O)C1C=C(F)N=N1: CC(=O)c1cc(F)n[nH]1 | -1.885 | -1.899
CC(=O)C1C=C(F)N=N1: CC(=O)c1cc(F)n[nH]1 | -1.382 | -1.373
CC1=C(Cl)C(OCN)C(=O)N=N1: Cc1nnc(O)c(OCN)c1Cl | -1.457 | -1.379
Cc1n[nH]c(=O)c(OCN)c1Cl: Cc1nnc(O)c(OCN)c1Cl | 0.427 | 0.421
Cc1ccc(-c2cnc(=O)[nH]c2N)cc1: Cc1ccc(-c2c[nH]c(=O)nc2N)cc1 | -0.297 | -0.300
Cc1ccc(-c2c[nH]c(=O)[nH]c2=N)cc1: Cc1ccc(-c2c[nH]c(=O)nc2N)cc1 | -0.046 | -0.049
Cc1ccc(-c2cnc(O)nc2N)cc1: Cc1ccc(-c2c[nH]c(=O)nc2N)cc1 | 0.039 | 0.025
Cc1ccc(-c2c[nH]c(O)nc2=N)cc1: Cc1ccc(-c2c[nH]c(=O)nc2N)cc1 | -0.730 | -0.735
C=C(O)CC=C(O)OO: CC(=O)CCC(=O)OO | -1.691 | -1.697
C=C(O)CCC(=O)OO: CC(=O)CCC(=O)OO | -0.541 | -0.566
CC(O)=CC=C(O)OO: CC(=O)CCC(=O)OO | -1.434 | -1.457
CC(=O)CC=C(O)OO: CC(=O)CCC(=O)OO | -1.043 | -1.057